**Conformers (computed, isolated molecules, atoms numbered as in the SMILES, hydrogens last, ±0.1 kcal/mol)**

**C=C[C@@H](OC/C=C/c1ccco1)C(F)(F)F**

conformer: shape | relative energy (kcal/mol)
1: C1-C2-C3-O4 123°; C2-C3-O4-C5 -70°; C3-O4-C5-C6 -64°; O4-C5-C6-C7 121°; C6-C7-C8-C9 179° | 0.00
2: C1-C2-C3-O4 -6°; C2-C3-O4-C5 -89°; C3-O4-C5-C6 -69°; O4-C5-C6-C7 121°; C6-C7-C8-C9 180° | 0.55
3: C1-C2-C3-O4 130°; C2-C3-O4-C5 -140°; C3-O4-C5-C6 67°; O4-C5-C6-C7 -122°; C6-C7-C8-C9 -180° | 0.75
4: C1-C2-C3-O4 125°; C2-C3-O4-C5 -138°; C3-O4-C5-C6 67°; O4-C5-C6-C7 -121°; C6-C7-C8-C9 -179° | 0.75
5: C1-C2-C3-O4 121°; C2-C3-O4-C5 -78°; C3-O4-C5-C6 179°; O4-C5-C6-C7 -127°; C6-C7-C8-C9 -180° | 1.32

**N#CNC(=S)NCC(=O)O**

1: C2-N3-C4-S5 180°; N3-C4-N6-C7 -179°; C4-N6-C7-C8 177°; N6-C7-C8-O9 -1°; C7-C8-O10-H15 180° | 0.00
2: C2-N3-C4-S5 180°; N3-C4-N6-C7 -174°; C4-N6-C7-C8 78°; N6-C7-C8-O9 12°; C7-C8-O10-H15 -179° | 1.28
3: C2-N3-C4-S5 -179°; N3-C4-N6-C7 -176°; C4-N6-C7-C8 73°; N6-C7-C8-O9 -164°; C7-C8-O10-H15 179° | 2.26
4: C2-N3-C4-S5 -180°; N3-C4-N6-C7 -180°; C4-N6-C7-C8 179°; N6-C7-C8-O9 178°; C7-C8-O10-H15 -180° | 2.42
5: C2-N3-C4-S5 0°; N3-C4-N6-C7 180°; C4-N6-C7-C8 -179°; N6-C7-C8-O9 0°; C7-C8-O10-H15 -180° | 4.24

**C=CCC/N=C(/C)OC**

1: C1-C2-C3-C4 112°; C2-C3-C4-N5 -69°; C3-C4-N5-C6 95°; N5-C6-O8-C9 -159° | 0.00
2: C1-C2-C3-C4 -123°; C2-C3-C4-N5 -63°; C3-C4-N5-C6 176°; N5-C6-O8-C9 -176° | 0.11
3: C1-C2-C3-C4 -122°; C2-C3-C4-N5 -64°; C3-C4-N5-C6 177°; N5-C6-O8-C9 179° | 0.11
4: C1-C2-C3-C4 118°; C2-C3-C4-N5 178°; C3-C4-N5-C6 179°; N5-C6-O8-C9 -179° | 0.34
5: C1-C2-C3-C4 118°; C2-C3-C4-N5 175°; C3-C4-N5-C6 86°; N5-C6-O8-C9 176° | 0.56

**C=CCC/N=C(\C)OC**

1: C1-C2-C3-C4 109°; C2-C3-C4-N5 -70°; C3-C4-N5-C6 109°; N5-C6-O8-C9 1° | 0.00
2: C1-C2-C3-C4 121°; C2-C3-C4-N5 64°; C3-C4-N5-C6 -173°; N5-C6-O8-C9 0° | 0.18
3: C1-C2-C3-C4 -117°; C2-C3-C4-N5 -174°; C3-C4-N5-C6 -101°; N5-C6-O8-C9 1° | 0.33
4: C1-C2-C3-C4 116°; C2-C3-C4-N5 178°; C3-C4-N5-C6 179°; N5-C6-O8-C9 1° | 0.39
5: C1-C2-C3-C4 117°; C2-C3-C4-N5 180°; C3-C4-N5-C6 -99°; N5-C6-O8-C9 0° | 0.55